A relaxed molecule: calculated positions (Å); atoms in the order of the SMILES, hydrogens last

## C=C[C@H](OC/C=C\C)[S@@](C)=O

atom x y z
C1 -1.123 -0.604 3.141
C2 0.145 -0.303 2.869
C3 0.603 0.229 1.552
O4 -0.442 0.374 0.651
C5 -0.249 1.459 -0.279
C6 -1.320 1.381 -1.311
C7 -1.131 0.995 -2.576
C8 0.152 0.541 -3.199
S9 1.927 -0.895 0.880
C10 0.840 -2.263 0.484
O11 2.350 -0.313 -0.422
H12 -1.402 -0.986 4.112
H13 -1.896 -0.463 2.401
H14 0.920 -0.442 3.612
H15 1.152 1.169 1.686
H16 -0.323 2.398 0.280
H17 0.742 1.385 -0.717
H18 -2.317 1.659 -0.993
H19 -1.996 1.003 -3.230
H20 0.947 0.387 -2.473
H21 0.492 1.261 -3.945
H22 -0.009 -0.402 -3.724
H23 0.048 -1.891 -0.163
H24 0.436 -2.685 1.401
H25 1.456 -2.993 -0.034

Angles: C1–C2–C3 124°, C2–C3–O4 112°, C2–C3–S9 109°, O4–C3–S9 111°, C3–O4–C5 113°, O4–C5–C6 108°, C5–C6–C7 125°, C6–C7–C8 127°, C3–S9–C10 96°, C3–S9–O11 106°, C10–S9–O11 106°